# Weakest bonds of unstable molecules (computed, isolated molecules, 298.15 K, ±0.5 kcal/mol)

| molecule | weakest bond | bond dissociation enthalpy (kcal/mol) |
| --- | --- | --- |
| N#CC1CCCC1O[N+](=O)[O-] | N-O | 40.0 |
| OOCCC1CC1 | O-O | 43.8 |
| O=C(O)CNC(=O)CO[N+](=O)[O-] | N-O | 38.4 |